## Effects of one substituent, calculated (gas phase, 298.15 K, from a machine-learned potential, ±0.02 eV)

### Bond dissociation enthalpy

substituent	molecule	product	bond dissociation enthalpy (eV)
H	C#CC(O)C(C)=O	C#C[CH]O + C[C]=O	2.971
isopropenyl	C#CC(O)C(=O)CC(=C)C	C#C[CH]O + C=C(C)C[C]=O	2.976
benzyl	C#CC(O)C(=O)CCc1ccccc1	C#C[CH]O + O=[C]CCc1ccccc1	3.001
propynyl	C#CC(O)C(=O)CC#CC	C#C[CH]O + CC#CC[C]=O	3.008
4-fluorophenyl	C#CC(O)C(=O)Cc1ccc(F)cc1	C#C[CH]O + O=[C]Cc1ccc(F)cc1	3.012

substituent	molecule	product	bond dissociation enthalpy (eV)
methoxy	COCC(=O)c1cccc(C(=O)OC)c1	CO[CH]C(=O)c1cccc(C(=O)OC)c1 + [H]	3.653
acetoxy	COC(=O)c1cccc(C(=O)COC(C)=O)c1	COC(=O)c1cccc(C(=O)[CH]OC(C)=O)c1 + [H]	3.922
isopropyl	COC(=O)c1cccc(C(=O)CC(C)C)c1	COC(=O)c1cccc(C(=O)[CH]C(C)C)c1 + [H]	3.983
ethyl	CCCC(=O)c1cccc(C(=O)OC)c1	CC[CH]C(=O)c1cccc(C(=O)OC)c1 + [H]	3.984
nitro	COC(=O)c1cccc(C(=O)C[N+](=O)[O-])c1	COC(=O)c1cccc(C(=O)[CH][N+](=O)[O-])c1 + [H]	4.248

### Proton affinity

substituent	molecule	product	proton affinity (eV)
bromo	Clc1ccc(Br)nn1	Clc1ccc(Br)n[nH+]1	9.092
hydroxy	Oc1ccc(Cl)nn1	Oc1ccc(Cl)[nH+]n1	9.246
vinyl	C=Cc1ccc(Cl)nn1	C=Cc1ccc(Cl)[nH+]n1	9.414
ethyl	CCc1ccc(Cl)nn1	CCc1ccc(Cl)[nH+]n1	9.467
tert-butyl	CC(C)(C)c1ccc(Cl)nn1	CC(C)(C)c1ccc(Cl)[nH+]n1	9.533